## Bonds broken and formed (computed, gas phase, 298.15 K, bond dissociation enthalpies in kJ/mol, machine-learned potential, ±2 kJ/mol)

COCN=CCl + water (O) → COCO + N=CCl
Broken: C-N in COCN=CCl 332.9, O-H in water (O) 496.4
Formed: C-O in COCO 408.7, N-H in N=CCl 401.3
ΔH = 829.3 - 810.0 = 19.3 kJ/mol

CC(=N)OCS + hydrogen bromide (Br) → CC(=N)OCBr + hydrogen sulfide (S)
Broken: C-S in CC(=N)OCS 313.5, Br-H in hydrogen bromide (Br) 364.7
Formed: C-Br in CC(=N)OCBr 280.3, S-H in hydrogen sulfide (S) 380.5
ΔH = 678.2 - 660.8 = 17.4 kJ/mol

FC(F)C1CCCO1 + hydrogen peroxide (OO) → OC(F)F + OC1CCCO1
Broken: C-C in FC(F)C1CCCO1 379.1, O-O in hydrogen peroxide (OO) 209.5
Formed: C-O in OC(F)F 468.1, C-O in OC1CCCO1 413.4
ΔH = 588.6 - 881.5 = -292.9 kJ/mol

C#CCC(=O)OCC=O + ammonia (N) → aminoacetylene (C#CN) + CC(=O)OCC=O
Broken: C-C in C#CCC(=O)OCC=O 496.7, N-H in ammonia (N) 448.6
Formed: C-N in aminoacetylene (C#CN) 505.5, C-H in CC(=O)OCC=O 413.2
ΔH = 945.3 - 918.7 = 26.6 kJ/mol

CNC(C)c1conn1 + methane (C) → dimethylamine (CNC) + CCc1conn1
Broken: N-C in CNC(C)c1conn1 305.3, C-H in methane (C) 438.0
Formed: N-C in dimethylamine (CNC) 339.8, C-H in CCc1conn1 375.1
ΔH = 743.3 - 714.9 = 28.4 kJ/mol